**Enthalpies of homolysis, computed (gas phase, 298.15 K, from a machine-learned potential, ±0.02 eV)**

**COC(=O)COc1ccccc1**

bond	radicals formed	enthalpy of homolysis (eV)
C-O	[CH2]C(=O)OC + [O]c1ccccc1	2.587
C-C	CO[C]=O + [CH2]Oc1ccccc1	3.825
C-O	[CH3] + [O]C(=O)COc1ccccc1	3.863
C-H	COC(=O)[CH]Oc1ccccc1 + [H]	3.870
C-O	C[O] + O=[C]COc1ccccc1	4.326
C-H	[CH2]OC(=O)COc1ccccc1 + [H]	4.329
C-O	COC(=O)C[O] + [c]1ccccc1	4.438
C-H	COC(=O)COc1[c]cccc1 + [H]	4.874
C-H	COC(=O)COc1c[c]ccc1 + [H]	4.883
C-H	COC(=O)COc1cc[c]cc1 + [H]	4.932

**COC(=O)CS**

bond	radicals formed	enthalpy of homolysis (eV)
C-S	[CH2]C(=O)OC + [SH]	2.992
C-H	COC(=O)[CH]S + [H]	3.641
C-C	CO[C]=O + [CH2]S	3.705
S-H	COC(=O)C[S] + [H]	3.803
C-O	[CH3] + [O]C(=O)CS	3.804
C-O	C[O] + O=[C]CS	4.307
C-H	[CH2]OC(=O)CS + [H]	4.319

**COC(=O)C[Si](C)(C)C**

bond	radicals formed	enthalpy of homolysis (eV)
C-O	[CH3] + C[Si](C)(C)CC([O])=O	3.742
C-Si	[CH2]C(=O)OC + C[Si](C)C	3.913
C-Si	COC(=O)C[Si](C)C + [CH3]	4.070
C-C	CO[C]=O + [CH2][Si](C)(C)C	4.102
C-H	COC(=O)[CH][Si](C)(C)C + [H]	4.190
C-H	[CH2]OC(=O)C[Si](C)(C)C + [H]	4.296
C-O	C[O] + C[Si](C)(C)C[C]=O	4.324
C-H	[CH2][Si](C)(C)CC(=O)OC + [H]	4.408

**COC(=O)Cc1ccc(C)cc1**

bond	radicals formed	enthalpy of homolysis (eV)
C-C	CO[C]=O + [CH2]c1ccc(C)cc1	3.493
C-H	COC(=O)[CH]c1ccc(C)cc1 + [H]	3.627
C-O	[CH3] + Cc1ccc(CC([O])=O)cc1	3.784
C-H	[CH2]c1ccc(CC(=O)OC)cc1 + [H]	3.878
C-C	[CH2]C(=O)OC + Cc1cc[c]cc1	4.273
C-H	[CH2]OC(=O)Cc1ccc(C)cc1 + [H]	4.314
C-O	C[O] + Cc1ccc(C[C]=O)cc1	4.337
C-C	COC(=O)Cc1cc[c]cc1 + [CH3]	4.484
C-H	COC(=O)Cc1c[c]c(C)cc1 + [H]	4.881
C-H	COC(=O)Cc1[c]cc(C)cc1 + [H]	4.892

**COC(=O)Cc1ccc(N)cc1**

bond	radicals formed	enthalpy of homolysis (eV)
C-C	CO[C]=O + [CH2]c1ccc(N)cc1	3.467
C-H	COC(=O)[CH]c1ccc(N)cc1 + [H]	3.547
C-O	[CH3] + Nc1ccc(CC([O])=O)cc1	3.765
N-H	COC(=O)Cc1ccc([NH])cc1 + [H]	3.927
C-C	[CH2]C(=O)OC + Nc1cc[c]cc1	4.300
C-H	[CH2]OC(=O)Cc1ccc(N)cc1 + [H]	4.312
C-O	C[O] + Nc1ccc(C[C]=O)cc1	4.330
C-N	COC(=O)Cc1cc[c]cc1 + [NH2]	4.519
C-H	COC(=O)Cc1[c]cc(N)cc1 + [H]	4.901
C-H	COC(=O)Cc1c[c]c(N)cc1 + [H]	4.910

**COCC(=O)OCC#N**

bond	radicals formed	enthalpy of homolysis (eV)
C-O	COCC([O])=O + [CH2]C#N	3.356
C-O	C[O] + [CH2]C(=O)OCC#N	3.430
C-O	[CH3] + N#CCOC(=O)C[O]	3.722
C-H	CO[CH]C(=O)OCC#N + [H]	3.780
C-C	[CH2]OC + N#CCO[C]=O	3.888
C-H	COCC(=O)O[CH]C#N + [H]	3.933
C-H	[CH2]OCC(=O)OCC#N + [H]	4.236
C-O	COC[C]=O + N#CC[O]	4.298
C-C	[CH2]OC(=O)COC + [C]#N	4.954

**COCC(=O)OCC(=O)O**

bond	radicals formed	enthalpy of homolysis (eV)
C-O	C[O] + [CH2]C(=O)OCC(=O)O	3.452
C-O	COCC([O])=O + [CH2]C(=O)O	3.646
C-O	[CH3] + [O]CC(=O)OCC(=O)O	3.712
C-H	CO[CH]C(=O)OCC(=O)O + [H]	3.818
C-C	[CH2]OC + O=[C]OCC(=O)O	3.889
C-C	[CH2]OC(=O)COC + O=[C]O	3.908
C-H	COCC(=O)O[CH]C(=O)O + [H]	4.049
C-H	[CH2]OCC(=O)OCC(=O)O + [H]	4.238
C-O	COC[C]=O + [O]CC(=O)O	4.347
C-O	COCC(=O)OC[C]=O + [OH]	4.744
O-H	COCC(=O)OCC([O])=O + [H]	4.858

**COCC(=O)OCC(C)C**

bond	radicals formed	enthalpy of homolysis (eV)
C-O	C[O] + [CH2]C(=O)OCC(C)C	3.441
C-O	[CH3] + CC(C)COC(=O)C[O]	3.684
C-C	[CH2]OC + CC(C)CO[C]=O	3.785
C-H	CO[CH]C(=O)OCC(C)C + [H]	3.812
C-C	[CH2]OC(=O)COC + C[CH]C	3.841
C-C	C[CH]COC(=O)COC + [CH3]	3.868
C-O	COCC([O])=O + [CH2]C(C)C	3.954
C-H	COCC(=O)OC[C](C)C + [H]	4.208
C-H	[CH2]OCC(=O)OCC(C)C + [H]	4.231
C-H	COCC(=O)O[CH]C(C)C + [H]	4.273
C-O	COC[C]=O + CC(C)C[O]	4.291
C-H	[CH2]C(C)COC(=O)COC + [H]	4.419